Computed deprotonation enthalpies (isolated molecules, 298.15 K, from a machine-learned potential, ±0.5 kcal/mol)

CC(C)NC(=O)NS

ion formed	atom	deprotonation enthalpy (kcal/mol)
CC(C)NC(=O)N[S-]	S	337.8
CC(C)NC(=O)[N-]S	N	350.7
CC(C)[N-]C(=O)NS	N	356.0

CC1=CC1CN

ion formed	atom	deprotonation enthalpy (kcal/mol)
CC1=CC1C[NH-]	N	397.7

OCC1COOC1

ion formed	atom	deprotonation enthalpy (kcal/mol)
[O-]CC1COOC1	O	367.1

CN(C)C1NC1C=O

ion formed	atom	deprotonation enthalpy (kcal/mol)
CN(C)C1[N-]C1C=O	N	367.8
CN(C)C1N[C-]1C=O	C	375.1

C=CC(C)OS(C)(=O)=O

ion formed	atom	deprotonation enthalpy (kcal/mol)
C=CC(C)OS([CH2-])(=O)=O	C	361.8

O=C1CC(CCO)N1

ion formed	atom	deprotonation enthalpy (kcal/mol)
O=C1CC(CCO)[N-]1	N	347.7
O=C1[CH-]C(CCO)N1	C	366.3

CS(=O)(=O)CC#N

ion formed	atom	deprotonation enthalpy (kcal/mol)
CS(=O)(=O)[CH-]C#N	C	336.2
[CH2-]S(=O)(=O)CC#N	C	352.3

CC(O)C(=O)OCC#N

ion formed	atom	deprotonation enthalpy (kcal/mol)
CC([O-])C(=O)OCC#N	O	355.1
C[C-](O)C(=O)OCC#N	C	357.3
CC(O)C(=O)O[CH-]C#N	C	358.2